Bond strengths (computed, gas phase, 298.15 K, ±0.02 eV):

CC(=O)NCN=CCOC(C)=O:

bond  radicals formed                                bond dissociation enthalpy (eV)
N-H   CC(=O)[N]CN=CCOC(C)=O + [H] (hydrogen atom)    4.726
C-O   CC(=O)NCN=CC[O] + C[C]=O (acetyl radical)      4.332
C-H   [CH2]C(=O)NCN=CCOC(C)=O + [H] (hydrogen atom)  4.290
C-H   [CH2]C(=O)OCC=NCNC(C)=O + [H] (hydrogen atom)  4.284
C-H   CC(=O)NCN=[C]COC(C)=O + [H] (hydrogen atom)    4.273
C-N   C[C]=O (acetyl radical) + CC(=O)OCC=NC[NH]     4.198
C-C   CC(=O)NCN=CCO[C]=O + [CH3] (methyl radical)    4.125
C-C   [CH]=NCNC(C)=O + [CH2]OC(C)=O                  3.933
C-C   [CH3] (methyl radical) + CC(=O)OCC=NCN[C]=O    3.858
C-H   CC(=O)NCN=C[CH]OC(C)=O + [H] (hydrogen atom)   3.781
C-N   CC([NH])=O + [CH2]N=CCOC(C)=O                  3.711
C-H   CC(=O)N[CH]N=CCOC(C)=O + [H] (hydrogen atom)   3.440
C-O   [CH2]C=NCNC(C)=O + CC([O])=O                   3.323
C-N   [CH2]NC(C)=O + CC(=O)OCC=[N]                   3.096

CC(=O)NCN=CCS(C)(=O)=O:

bond  radicals formed                                   bond dissociation enthalpy (eV)
N-H   CC(=O)[N]CN=CCS(C)(=O)=O + [H] (hydrogen atom)    4.728
C-H   [CH2]S(=O)(=O)CC=NCNC(C)=O + [H] (hydrogen atom)  4.532
C-H   CC(=O)NCN=[C]CS(C)(=O)=O + [H] (hydrogen atom)    4.280
C-N   C[C]=O (acetyl radical) + CS(=O)(=O)CC=NC[NH]     4.276
C-H   [CH2]C(=O)NCN=CCS(C)(=O)=O + [H] (hydrogen atom)  4.269
C-C   [CH]=NCNC(C)=O + [CH2]S(C)(=O)=O                  4.192
C-H   CC(=O)NCN=C[CH]S(C)(=O)=O + [H] (hydrogen atom)   4.160
C-C   [CH3] (methyl radical) + CS(=O)(=O)CC=NCN[C]=O    3.889
C-N   CC([NH])=O + [CH2]N=CCS(C)(=O)=O                  3.726
C-H   CC(=O)N[CH]N=CCS(C)(=O)=O + [H] (hydrogen atom)   3.465
C-S   CC(=O)NCN=CC[S](=O)=O + [CH3] (methyl radical)    3.226
C-N   [CH2]NC(C)=O + CS(=O)(=O)CC=[N]                   3.185
C-S   [CH2]C=NCNC(C)=O + C[S](=O)=O                     2.708

CC(=O)NCN=CC[N+](=O)[O-]:

bond  radicals formed                                     bond dissociation enthalpy (eV)
N-H   CC(=O)[N]CN=CC[N+](=O)[O-] + [H] (hydrogen atom)    4.734
C-H   CC(=O)NCN=[C]C[N+](=O)[O-] + [H] (hydrogen atom)    4.286
C-H   [CH2]C(=O)NCN=CC[N+](=O)[O-] + [H] (hydrogen atom)  4.270
C-N   C[C]=O (acetyl radical) + [NH]CN=CC[N+](=O)[O-]     4.210
C-C   [CH]=NCNC(C)=O + [CH2][N+](=O)[O-]                  3.923
C-C   [CH3] (methyl radical) + O=[C]NCN=CC[N+](=O)[O-]    3.877
C-H   CC(=O)NCN=C[CH][N+](=O)[O-] + [H] (hydrogen atom)   3.866
C-N   CC([NH])=O + [CH2]N=CC[N+](=O)[O-]                  3.689
C-H   CC(=O)N[CH]N=CC[N+](=O)[O-] + [H] (hydrogen atom)   3.408
C-N   [CH2]NC(C)=O + [N]=CC[N+](=O)[O-]                   3.148
C-N   [CH2]C=NCNC(C)=O + O=[N+][O-]                       2.084

CC(=O)NCN=CCc1ccccc1:

bond  radicals formed                                  bond dissociation enthalpy (eV)
C-H   CC(=O)NCN=CCc1cc[c]cc1 + [H] (hydrogen atom)     4.889
C-H   CC(=O)NCN=CCc1c[c]ccc1 + [H] (hydrogen atom)     4.875
C-H   CC(=O)NCN=CCc1[c]cccc1 + [H] (hydrogen atom)     4.874
N-H   CC(=O)[N]CN=CCc1ccccc1 + [H] (hydrogen atom)     4.703
C-H   CC(=O)NCN=[C]Cc1ccccc1 + [H] (hydrogen atom)     4.281
C-H   [CH2]C(=O)NCN=CCc1ccccc1 + [H] (hydrogen atom)   4.268
C-N   C[C]=O (acetyl radical) + [NH]CN=CCc1ccccc1      4.205
C-C   [CH2]C=NCNC(C)=O + [c]1ccccc1 (phenyl radical)   4.019
C-C   [CH3] (methyl radical) + O=[C]NCN=CCc1ccccc1     3.859
C-N   CC([NH])=O + [CH2]N=CCc1ccccc1                   3.746
C-H   CC(=O)NCN=C[CH]c1ccccc1 + [H] (hydrogen atom)    3.526
C-C   [CH]=NCNC(C)=O + [CH2]c1ccccc1 (benzyl radical)  3.515
C-H   CC(=O)N[CH]N=CCc1ccccc1 + [H] (hydrogen atom)    3.497
C-N   [CH2]NC(C)=O + [N]=CCc1ccccc1                    3.086